# Computed bonds broken and formed (gas phase, 298.15 K, bond dissociation enthalpies in kJ/mol, ±2 kJ/mol)

O=CCN=CCBr + bromine (BrBr) → O=CCN=CBr + BrCBr; broken C-C in O=CCN=CCBr 375.2, Br-Br in bromine (BrBr) 192.5; formed C-Br in O=CCN=CBr 304.3, C-Br in BrCBr 274.0; ΔH 567.7 - 578.3 = -10.6 kJ/mol